## Calculated bond dissociation enthalpies (gas phase, 298.15 K, some bonds left out, machine-learned potential, ±2 kJ/mol)

### CSc1csc(CO)n1

| bond | radicals formed | bond dissociation enthalpy (kJ/mol) |
| --- | --- | --- |
| C-S | [CH3] + OCc1nc([S])cs1 | 281.2 |
| C-H | CSc1csc([CH]O)n1 + [H] | 329.1 |
| C-O | [CH2]c1nc(SC)cs1 + [OH] | 332.2 |
| C-S | C[S] + OCc1n[c]cs1 | 372.1 |
| C-H | [CH2]Sc1csc(CO)n1 + [H] | 397.0 |
| C-C | CSc1cs[c]n1 + [CH2]O | 420.0 |
| O-H | CSc1csc(C[O])n1 + [H] | 444.2 |
| C-H | CSc1[c]sc(CO)n1 + [H] | 497.5 |

### O=C(O)c1cccc(C=CCF)c1

| bond | radicals formed | bond dissociation enthalpy (kJ/mol) |
| --- | --- | --- |
| C-H | O=C(O)c1cccc(C=C[CH]F)c1 + [H] | 335.5 |
| C-F | [CH2]C=Cc1cccc(C(=O)O)c1 + [F] | 388.5 |
| C-C | [CH]=Cc1cccc(C(=O)O)c1 + [CH2]F | 427.7 |
| C-H | O=C(O)c1cccc([C]=CCF)c1 + [H] | 439.2 |
| C-C | O=[C]O + FCC=Cc1c[c]ccc1 | 447.5 |
| O-H | [O]C(=O)c1cccc(C=CCF)c1 + [H] | 458.1 |
| C-O | O=[C]c1cccc(C=CCF)c1 + [OH] | 458.9 |
| C-H | O=C(O)c1cccc(C=[C]CF)c1 + [H] | 461.2 |
| C-H | O=C(O)c1c[c]cc(C=CCF)c1 + [H] | 473.1 |
| C-H | O=C(O)c1[c]c(C=CCF)ccc1 + [H] | 473.2 |
| C-H | O=C(O)c1cc[c]c(C=CCF)c1 + [H] | 473.7 |
| C-H | O=C(O)c1[c]ccc(C=CCF)c1 + [H] | 478.0 |
| C-C | O=C(O)c1c[c]ccc1 + [CH]=CCF | 491.3 |

### ClCCc1cccc(C2CO2)c1

| bond | radicals formed | bond dissociation enthalpy (kJ/mol) |
| --- | --- | --- |
| C-C | [CH2]Cl + [CH2]c1cccc(C2CO2)c1 | 321.5 |
| C-Cl | [Cl] + [CH2]Cc1cccc(C2CO2)c1 | 357.5 |
| C-H | ClC[CH]c1cccc(C2CO2)c1 + [H] | 368.9 |
| C-H | ClCCc1cccc([C]2CO2)c1 + [H] | 406.7 |
| C-H | Cl[CH]Cc1cccc(C2CO2)c1 + [H] | 410.2 |
| C-C | [CH2]CCl + [c]1cccc(C2CO2)c1 | 430.1 |
| C-H | ClCCc1cccc(C2[CH]O2)c1 + [H] | 433.5 |
| C-C | ClCCc1c[c]ccc1 + [CH]1CO1 | 459.7 |
| C-H | ClCCc1c[c]cc(C2CO2)c1 + [H] | 472.2 |
| C-H | ClCCc1[c]ccc(C2CO2)c1 + [H] | 472.9 |
| C-H | ClCCc1cc[c]c(C2CO2)c1 + [H] | 473.9 |
| C-H | ClCCc1[c]c(C2CO2)ccc1 + [H] | 475.9 |

### C[Si](C)(CC=O)c1[nH]c(Br)nc1C(=O)NC=O

| bond | radicals formed | bond dissociation enthalpy (kJ/mol) |
| --- | --- | --- |
| C-Br | C[Si](C)(CC=O)c1[nH][c]nc1C(=O)NC=O + [Br] | 352.8 |
| C-C | [CH2][Si](C)(C)c1[nH]c(Br)nc1C(=O)NC=O + [CH]=O | 368.4 |
| C-H | C[Si](C)(C[C]=O)c1[nH]c(Br)nc1C(=O)NC=O + [H] | 380.9 |
| C-Si | C[Si](C)c1[nH]c(Br)nc1C(=O)NC=O + [CH2]C=O | 381.1 |
| C-Si | [CH3] + C[Si](CC=O)c1[nH]c(Br)nc1C(=O)NC=O | 390.8 |
| C-H | C[Si](C)([CH]C=O)c1[nH]c(Br)nc1C(=O)NC=O + [H] | 397.4 |
| C-H | C[Si](C)(CC=O)c1[nH]c(Br)nc1C(=O)N[C]=O + [H] | 404.2 |
| N-H | C[Si](C)(CC=O)C1=C(C(=O)NC=O)N=C(Br)[N]1 + [H] | 427.7 |
| C-N | C[Si](C)(CC=O)c1[nH]c(Br)nc1C([NH])=O + [CH]=O | 441.2 |
| C-N | C[Si](C)(CC=O)c1[nH]c(Br)nc1[C]=O + [NH]C=O | 455.4 |
| C-C | C[Si](C)(CC=O)c1[c]nc(Br)[nH]1 + O=[C]NC=O | 481.9 |
| N-H | C[Si](C)(CC=O)c1[nH]c(Br)nc1C(=O)[N]C=O + [H] | 506.9 |
| C-Si | C[Si](C)CC=O + O=CNC(=O)c1[c][nH]c(Br)n1 | 519.4 |

### C#CC(=O)C(=O)C(C)=O

| bond | radicals formed | bond dissociation enthalpy (kJ/mol) |
| --- | --- | --- |
| C-C | C#C[C]=O + CC(=O)[C]=O | 278.0 |
| C-C | C#CC(=O)[C]=O + C[C]=O | 286.1 |
| C-C | C#CC(=O)C(=O)[C]=O + [CH3] | 318.8 |
| C-H | C#CC(=O)C(=O)C([CH2])=O + [H] | 399.2 |
| C-C | [C]#C + CC(=O)C(=O)[C]=O | 432.9 |
| C-H | [C]#CC(=O)C(=O)C(C)=O + [H] | 556.9 |

### C#CCOCOC

| bond | radicals formed | bond dissociation enthalpy (kJ/mol) |
| --- | --- | --- |
| C-O | C#C[CH2] + COC[O] | 299.3 |
| C-O | C#CCOC[O] + [CH3] | 347.2 |
| C-H | C#C[CH]OCOC + [H] | 359.4 |
| C-O | C#CCO[CH2] + C[O] | 374.7 |
| C-O | C#CC[O] + [CH2]OC | 376.3 |
| C-H | C#CCOCO[CH2] + [H] | 406.1 |
| C-H | C#CCO[CH]OC + [H] | 409.5 |
| C-C | [C]#C + [CH2]OCOC | 502.3 |
| C-H | [C]#CCOCOC + [H] | 556.9 |

### CSc1cc(C(N)=O)ccc1C(C)=O

| bond | radicals formed | bond dissociation enthalpy (kJ/mol) |
| --- | --- | --- |
| C-S | [CH3] + CC(=O)c1ccc(C(N)=O)cc1[S] | 275.0 |
| C-C | CSc1cc(C(N)=O)ccc1[C]=O + [CH3] | 340.0 |
| C-S | C[S] + CC(=O)c1[c]cc(C(N)=O)cc1 | 341.6 |
| C-C | CSc1[c]ccc(C(N)=O)c1 + C[C]=O | 390.1 |
| C-H | [CH2]Sc1cc(C(N)=O)ccc1C(C)=O + [H] | 395.0 |
| C-H | [CH2]C(=O)c1ccc(C(N)=O)cc1SC + [H] | 397.8 |
| C-N | CSc1cc([C]=O)ccc1C(C)=O + [NH2] | 412.5 |
| C-C | CSc1c[c]ccc1C(C)=O + N[C]=O | 420.0 |
| N-H | CSc1cc(C([NH])=O)ccc1C(C)=O + [H] | 463.7 |
| C-H | CSc1[c]c(C(N)=O)ccc1C(C)=O + [H] | 465.9 |
| C-H | CSc1cc(C(N)=O)[c]cc1C(C)=O + [H] | 468.8 |
| C-H | CSc1cc(C(N)=O)c[c]c1C(C)=O + [H] | 469.6 |

### O=C([SiH3])C(=O)S

| bond | radicals formed | bond dissociation enthalpy (kJ/mol) |
| --- | --- | --- |
| C-C | O=[C][SiH3] + O=[C]S | 268.0 |
| C-S | O=[C]C(=O)[SiH3] + [SH] | 299.5 |
| C-Si | O=[C]C(=O)S + [SiH3] | 317.0 |
| Si-H | O=C([SiH2])C(=O)S + [H] | 372.3 |
| S-H | O=C([SiH3])C(=O)[S] + [H] | 378.7 |